# Reaction enthalpies from bond strengths, computed (gas phase, 298.15 K, bond dissociation enthalpies in kcal/mol, ±0.5 kcal/mol)

C#CCOC(=O)CC1CCC1 + C → CCC1CCC1 + C#CCOC=O; broken C-C in C#CCOC(=O)CC1CCC1 93.6, C-H in C 104.7; formed C-C in CCC1CCC1 88.6, C-H in C#CCOC=O 99.5; ΔH 198.3 - 188.1 = 10.2 kcal/mol

C#CCOC(=O)CCC + S → CCS + C#CCOC(C)=O; broken C-C in C#CCOC(=O)CCC 85.7, S-H in S 90.9; formed C-S in CCS 74.3, C-H in C#CCOC(C)=O 98.6; ΔH 176.6 - 172.9 = 3.7 kcal/mol

C#CCOC(=O)CCN + C → COC(=O)CCN + C#CC; broken O-C in C#CCOC(=O)CCN 75.2, C-H in C 104.7; formed O-C in COC(=O)CCN 88.3, C-H in C#CC 91.5; ΔH 179.9 - 179.8 = 0.1 kcal/mol

C#CCOC(=O)CCO + O → C#CCOC(=O)CC(O)O + [H][H]; broken C-H in C#CCOC(=O)CCO 95.0, O-H in O 118.6; formed C-O in C#CCOC(=O)CC(O)O 99.3, H-H in [H][H] 104.1; ΔH 213.6 - 203.4 = 10.2 kcal/mol